# Bonds broken and formed, calculated (gas phase, 298.15 K, bond dissociation enthalpies in kJ/mol, from a machine-learned potential, ±2 kJ/mol)

COc1cccc(CCCl)c1 + hydrogen peroxide (OO) -> COc1cccc(C(O)CCl)c1 + water (O): ΔH -273.0 kJ/mol
  broken: C-H in COc1cccc(CCCl)c1 367.8, O-O in hydrogen peroxide (OO) 209.5
  formed: C-O in COc1cccc(C(O)CCl)c1 353.9, H-O in water (O) 496.4